Computed conformers (isolated molecules, atoms numbered as in the SMILES, hydrogens last, ±0.1 kcal/mol)

**C=C[C@]12CSCN[C@@H]1CCCC[C@@]2(F)C(C)C**

conformer: shape | energy above the lowest (kcal/mol)
1: C1-C2-C3-C4 180°; C12-C13-C15-C16 177°; C2 on C3 axial; C13 on C3 equatorial; C9 on C8 equatorial | 0.00
2: C1-C2-C3-C4 173°; C12-C13-C15-C16 52°; C2 on C3 axial; C13 on C3 equatorial; C9 on C8 equatorial | 1.18
3: C1-C2-C3-C4 -13°; C12-C13-C15-C16 38°; C2 on C3 axial; C13 on C3 equatorial; C9 on C8 equatorial | 2.03
4: C1-C2-C3-C4 -107°; C12-C13-C15-C16 40°; C2 on C3 axial; C13 on C3 equatorial; C9 on C8 equatorial | 3.71
5: C1-C2-C3-C4 4°; C12-C13-C15-C16 -176°; C2 on C3 axial; C13 on C3 equatorial; C9 on C8 equatorial | 4.56

**O=C(O)CCC#CCl**

1: O1-C2-O3-H9 0°; O1-C2-C4-C5 0°; C2-C4-C5-C6 180° | 0.00
2: O1-C2-O3-H9 -1°; O1-C2-C4-C5 -20°; C2-C4-C5-C6 -70° | 0.52
3: O1-C2-O3-H9 1°; O1-C2-C4-C5 -133°; C2-C4-C5-C6 60° | 1.20
4: O1-C2-O3-H9 180°; O1-C2-C4-C5 0°; C2-C4-C5-C6 -180° | 4.85
5: O1-C2-O3-H9 178°; O1-C2-C4-C5 -20°; C2-C4-C5-C6 -72° | 5.67

13
O=C(O)CCC#CCl conformer 1, 0.00 kcal/mol
O -1.5949 1.1660 -1.4958
C -0.8175 1.4947 -0.6388
O -0.6402 2.7780 -0.2675
C 0.0649 0.5658 0.1455
C -0.1432 -0.8857 -0.2698
C 0.7152 -1.7917 0.4898
C 1.4317 -2.5217 1.1264
Cl 2.3988 -3.5325 1.9801
H -1.2376 3.3039 -0.8140
H 1.1005 0.8729 -0.0006
H -0.1484 0.7058 1.2053
H 0.0582 -0.9947 -1.3349
H -1.1874 -1.1609 -0.1257

13
O=C(O)CCC#CCl conformer 2, 0.52 kcal/mol
O 0.8137 1.5311 0.9857
C 0.5661 1.3255 -0.1720
O 1.2886 1.8533 -1.1801
C -0.5830 0.5021 -0.6883
C -1.1265 -0.4470 0.3744
C -0.1911 -1.5313 0.6679
C 0.6008 -2.4154 0.8730
Cl 1.6740 -3.6179 1.1684
H 1.9771 2.3902 -0.7677
H -1.3590 1.2043 -0.9989
H -0.2634 -0.0356 -1.5785
H -2.0689 -0.8706 0.0286
H -1.3284 0.1112 1.2876

13
O=C(O)CCC#CCl conformer 3, 1.20 kcal/mol
O -0.8511 -2.0645 -0.9615
C -0.3094 -0.9969 -1.0606
O -0.7720 -0.0164 -1.8658
C 0.9517 -0.5876 -0.3498
C 0.8498 0.7921 0.3070
C -0.2249 0.8494 1.2962
C -1.1264 0.8550 2.0953
Cl -2.3488 0.8839 3.1851
H -1.5733 -0.3617 -2.2788
H 1.7557 -0.5715 -1.0872
H 1.1722 -1.3562 0.3852
H 1.7987 1.0239 0.7903
H 0.6777 1.5504 -0.4552

13
O=C(O)CCC#CCl conformer 4, 4.85 kcal/mol
O -0.1900 -1.6860 -1.9585
C -0.3601 -0.5102 -1.8180
O -0.7544 0.2507 -2.8658
C -0.1644 0.2348 -0.5180
C 0.2717 -0.6998 0.6049
C 0.4554 0.0266 1.8593
C 0.5937 0.6552 2.8779
Cl 0.7889 1.4917 4.2733
H -0.8470 1.1664 -2.5888
H 0.5802 1.0186 -0.6708
H -1.0989 0.7345 -0.2544
H 1.1979 -1.1987 0.3238
H -0.4731 -1.4836 0.7351

**COC/C=C/N(C)CC#N**

1: C1-O2-C3-C4 -69°; O2-C3-C4-C5 119°; C4-C5-N6-C7 9°; C5-N6-C8-C9 -71° | 0.00
2: C1-O2-C3-C4 71°; O2-C3-C4-C5 -113°; C4-C5-N6-C7 145°; C5-N6-C8-C9 70° | 0.42
3: C1-O2-C3-C4 -177°; O2-C3-C4-C5 -111°; C4-C5-N6-C7 8°; C5-N6-C8-C9 -75° | 0.54
4: C1-O2-C3-C4 177°; O2-C3-C4-C5 121°; C4-C5-N6-C7 10°; C5-N6-C8-C9 -75° | 0.88
5: C1-O2-C3-C4 179°; O2-C3-C4-C5 -2°; C4-C5-N6-C7 -143°; C5-N6-C8-C9 -69° | 0.89

**CO[C@H](C=O)CCC#N**

1: C1-O2-C3-C4 -76°; O2-C3-C4-O5 164°; O2-C3-C6-C7 -56°; C3-C6-C7-C8 -59° | 0.00
2: C1-O2-C3-C4 -71°; O2-C3-C4-O5 153°; O2-C3-C6-C7 -60°; C3-C6-C7-C8 178° | 0.85
3: C1-O2-C3-C4 -154°; O2-C3-C4-O5 -144°; O2-C3-C6-C7 -164°; C3-C6-C7-C8 62° | 1.00
4: C1-O2-C3-C4 -161°; O2-C3-C4-O5 -152°; O2-C3-C6-C7 50°; C3-C6-C7-C8 -78° | 1.01
5: C1-O2-C3-C4 -71°; O2-C3-C4-O5 -6°; O2-C3-C6-C7 54°; C3-C6-C7-C8 178° | 1.34

18
CO[C@H](C=O)CCC#N conformer 1, 0.00 kcal/mol
C -0.7893 -1.1403 -1.8456
O -0.9533 -0.3603 -0.6743
C 0.1236 -0.5145 0.2199
C 0.0274 -1.8401 0.9535
O 0.9480 -2.3389 1.5489
C 0.0554 0.6136 1.2385
C 0.0592 1.9887 0.5695
C 1.2532 2.1879 -0.2522
N 2.2009 2.3027 -0.9042
H -0.7332 -2.2073 -1.6130
H 0.1174 -0.8470 -2.3796
H -1.6560 -0.9592 -2.4729
H 1.0819 -0.4767 -0.3113
H -0.9775 -2.3034 0.9349
H -0.8627 0.5192 1.8203
H 0.8996 0.5123 1.9194
H -0.8135 2.0880 -0.0729
H 0.0189 2.7753 1.3211

18
CO[C@H](C=O)CCC#N conformer 2, 0.85 kcal/mol
C 0.2965 -0.5793 2.4057
O -0.0681 0.1809 1.2679
C 0.5773 -0.2672 0.0994
C 2.0537 0.0842 0.1327
O 2.8999 -0.5433 -0.4510
C -0.0619 0.4358 -1.0870
C -1.5517 0.1090 -1.1787
C -2.1854 0.8081 -2.2951
N -2.6629 1.3732 -3.1832
H 1.3693 -0.5155 2.6054
H 0.0264 -1.6298 2.2729
H -0.2465 -0.1687 3.2506
H 0.4861 -1.3551 -0.0076
H 2.2954 0.9942 0.7136
H 0.0704 1.5131 -0.9760
H 0.4513 0.1277 -1.9974
H -1.6974 -0.9628 -1.3163
H -2.0524 0.3955 -0.2561

18
CO[C@H](C=O)CCC#N conformer 3, 1.00 kcal/mol
C 0.8153 -1.4901 -1.7477
O 0.6448 -0.0870 -1.6778
C -0.1466 0.3216 -0.5853
C -0.7643 1.6416 -1.0045
O -0.9609 2.5623 -0.2510
C 0.6502 0.4372 0.7078
C -0.2349 0.4821 1.9567
C -1.0172 -0.7469 2.0977
N -1.6209 -1.7313 2.1593
H -0.1494 -1.9920 -1.8534
H 1.4264 -1.6895 -2.6222
H 1.3211 -1.8820 -0.8628
H -0.9801 -0.3856 -0.4493
H -1.0258 1.6979 -2.0737
H 1.3285 -0.4123 0.7771
H 1.2514 1.3443 0.6733
H 0.3790 0.6007 2.8481
H -0.9165 1.3290 1.9076

18
CO[C@H](C=O)CCC#N conformer 4, 1.01 kcal/mol
C -0.7696 1.5528 -1.2795
O -0.8269 0.1634 -1.0105
C 0.4309 -0.4205 -0.7825
C 0.2287 -1.9092 -1.0054
O 0.8859 -2.7618 -0.4634
C 1.0233 -0.1334 0.5903
C 0.0437 -0.4116 1.7349
C -0.9487 0.6510 1.8999
N -1.6964 1.5210 2.0436
H -0.1532 1.7441 -2.1620
H -0.3784 2.1144 -0.4305
H -1.7878 1.8764 -1.4675
H 1.1449 -0.0911 -1.5534
H -0.5731 -2.1549 -1.7205
H 1.8885 -0.7842 0.7087
H 1.3741 0.8962 0.6450
H 0.5887 -0.4959 2.6739
H -0.4747 -1.3569 1.5789

**CO[C@]1(C(=O)Oc2ccc(C(F)(F)F)c(O)c2)CC[C@@H](C(F)F)C1**

1: C1-O2-C3-C4 62°; O2-C3-C4-O5 -139°; C3-C4-O6-C7 179°; C4-O6-C7-C8 -56°; C9-C10-C11-F12 -134° | 0.00
2: C1-O2-C3-C4 -68°; O2-C3-C4-O5 158°; C3-C4-O6-C7 -178°; C4-O6-C7-C8 -59°; C9-C10-C11-F12 -135° | 0.26
3: C1-O2-C3-C4 69°; O2-C3-C4-O5 -157°; C3-C4-O6-C7 178°; C4-O6-C7-C8 -124°; C9-C10-C11-F12 136° | 0.32
4: C1-O2-C3-C4 -71°; O2-C3-C4-O5 -5°; C3-C4-O6-C7 178°; C4-O6-C7-C8 58°; C9-C10-C11-F12 -133° | 0.38
5: C1-O2-C3-C4 63°; O2-C3-C4-O5 -139°; C3-C4-O6-C7 179°; C4-O6-C7-C8 66°; C9-C10-C11-F12 -105° | 0.40

**NC[C@H]1CC[C@H](Oc2ccccc2)C1**

1: H15-N1-C2-C3 -68°; N1-C2-C3-C4 64°; C5-C6-O7-C8 74°; C6-O7-C8-C9 179° | 0.00
2: H15-N1-C2-C3 -58°; N1-C2-C3-C4 63°; C5-C6-O7-C8 74°; C6-O7-C8-C9 -178° | 0.03
3: H15-N1-C2-C3 177°; N1-C2-C3-C4 -179°; C5-C6-O7-C8 78°; C6-O7-C8-C9 180° | 0.20
4: H15-N1-C2-C3 -59°; N1-C2-C3-C4 63°; C5-C6-O7-C8 172°; C6-O7-C8-C9 -4° | 0.30
5: H15-N1-C2-C3 -59°; N1-C2-C3-C4 178°; C5-C6-O7-C8 171°; C6-O7-C8-C9 177° | 0.31